**Electron affinities of radicals, computed (gas phase, 298.15 K, from a machine-learned potential, ±0.6 kcal/mol)**

{"radical": "CC(C)c1cccc(C(=O)OC[S])c1", "anion": "CC(C)c1cccc(C(=O)OC[S-])c1", "electron_affinity_kcal_per_mol": 57.8}